Bond dissociation enthalpy by substituent, computed (gas phase, 298.15 K, from a machine-learned potential, ±0.5 kcal/mol):

substituent,molecule,product,bond dissociation enthalpy (kcal/mol)
hydroxymethyl,CSCC(=O)NCCO,CS[CH]C(=O)NCCO + [H],89.1
vinyl,C=CCNC(=O)CSC,C=CCNC(=O)[CH]SC + [H],89.3
2-oxopropyl,CSCC(=O)NCCC(C)=O,CS[CH]C(=O)NCCC(C)=O + [H],89.3
fluoro,CSCC(=O)NCF,CS[CH]C(=O)NCF + [H],89.4
methoxy,COCNC(=O)CSC,COCNC(=O)[CH]SC + [H],89.4
methylthio,CSCNC(=O)CSC,CS[CH]C(=O)NCSC + [H],89.4
ethynyl,C#CCNC(=O)CSC,C#CCNC(=O)[CH]SC + [H],89.5
4-cyanophenyl,CSCC(=O)NCc1ccc(C#N)cc1,CS[CH]C(=O)NCc1ccc(C#N)cc1 + [H],89.6
ethyl,CCCNC(=O)CSC,CCCNC(=O)[CH]SC + [H],89.7
cyclopropyl,CSCC(=O)NCC1CC1,CS[CH]C(=O)NCC1CC1 + [H],90.0
chloro,CSCC(=O)NCCl,CS[CH]C(=O)NCCl + [H],90.4
methoxycarbonyl,COC(=O)CNC(=O)CSC,COC(=O)CNC(=O)[CH]SC + [H],90.5

substituent,molecule,product,bond dissociation enthalpy (kcal/mol)
ethynyl,C#CC(CC(C)=O)(OC)OC,C#C[C](CC(C)=O)OC + C[O],74.1
vinyl,C=CC(CC(C)=O)(OC)OC,C=C[C](CC(C)=O)OC + C[O],74.2
4-methylphenyl,COC(CC(C)=O)(OC)c1ccc(C)cc1,C[O] + CO[C](CC(C)=O)c1ccc(C)cc1,79.4
4-methoxyphenyl,COc1ccc(C(CC(C)=O)(OC)OC)cc1,CO[C](CC(C)=O)c1ccc(OC)cc1 + C[O],80.1
H,COC(CC(C)=O)OC,C[O] + CO[CH]CC(C)=O,88.1
ethyl,CCC(CC(C)=O)(OC)OC,CC[C](CC(C)=O)OC + C[O],88.6

substituent,molecule,product,bond dissociation enthalpy (kcal/mol)
methylsulfonyl,CS(=O)(=O)C1CN(C(N)=O)CCO1,CS(=O)(=O)C1[CH]N(C(N)=O)CCO1 + [H],89.9
aminomethyl,NCC1CN(C(N)=O)CCO1,NCC1[CH]N(C(N)=O)CCO1 + [H],92.5
acetyl,CC(=O)C1CN(C(N)=O)CCO1,CC(=O)C1[CH]N(C(N)=O)CCO1 + [H],92.6
H,NC(=O)N1CCOCC1,NC(=O)N1[CH]COCC1 + [H],92.6
cyclopropyl,NC(=O)N1CCOC(C2CC2)C1,NC(=O)N1[CH]C(C2CC2)OCC1 + [H],92.7
dimethylamino,CN(C)C1CN(C(N)=O)CCO1,CN(C)C1[CH]N(C(N)=O)CCO1 + [H],92.7
cyano,N#CC1CN(C(N)=O)CCO1,N#CC1[CH]N(C(N)=O)CCO1 + [H],92.8
fluoro,NC(=O)N1CCOC(F)C1,NC(=O)N1[CH]C(F)OCC1 + [H],92.8
vinyl,C=CC1CN(C(N)=O)CCO1,C=CC1[CH]N(C(N)=O)CCO1 + [H],93.9
methoxy,COC1CN(C(N)=O)CCO1,COC1[CH]N(C(N)=O)CCO1 + [H],93.9
carbamoyl,NC(=O)C1CN(C(N)=O)CCO1,NC(=O)C1[CH]N(C(N)=O)CCO1 + [H],94.3
carboxy,NC(=O)N1CCOC(C(=O)O)C1,NC(=O)N1[CH]C(C(=O)O)OCC1 + [H],94.6